# Geometry and vibrations (calculated, isolated molecules, Å, at the energy minimum)

## CO[C@@](O)(CCl)c1ccc(C#N)cc1, C10H10ClNO2

24
C10H10ClNO2
H 0.1653 1.4101 -1.8187
O 0.7774 2.2474 0.2952
H -1.2412 1.1305 3.2802
H -1.0436 2.3715 2.0221
H 1.4128 2.7735 0.7957
C 0.8601 0.9435 0.7865
H -1.1812 -3.1012 -0.2990
H 2.7391 0.4106 -0.1221
C -0.9803 1.3078 2.2422
O 0.3508 0.8319 2.0880
H -0.0640 -1.5360 1.2678
C 2.3117 0.4749 0.8734
H 2.3645 -0.4854 1.3758
C -0.7569 -0.4465 -2.3741
C -0.8804 -2.1171 -0.6271
C -1.7948 -2.6154 -2.8446
C 0.1293 0.0299 -0.1836
N -2.3287 -3.3412 -3.5720
C -1.1352 -1.7174 -1.9405
H -1.6725 0.7661 1.5952
H -0.9623 -0.1454 -3.3908
C -0.2493 -1.2425 0.2439
Cl 3.3035 1.6282 1.8018
C -0.1238 0.4221 -1.4953

Harmonic vibrations (cm^-1): 41, 54, 91, 98, 124, 140, 157, 229, 241, 252, 281, 335, 382, 410, 450, 471, 491, 532, 556, 562, 620, 652, 709, 741, 784, 800, 863, 865, 883, 978, 987, 1001, 1041, 1062, 1110, 1130, 1177, 1189, 1200, 1216, 1218, 1239, 1258, 1304, 1317, 1334, 1405, 1434, 1468, 1478, 1500, 1522, 1544, 1613, 1660, 2282, 3035, 3106, 3112, 3159, 3178, 3194, 3205, 3211, 3226, 3758
Zero-point energy: 115.3 kcal/mol
Entropy at 298.15 K (vibrations below 60 cm^-1 counted as 60): 485.1 J/(mol K)
Rotational constants (GHz): 1.477, 0.291, 0.280

## CO[C@@](O)(CCl)c1ccc(F)cc1, C9H10ClFO2

23
C9H10ClFO2
C 1.7609 -1.2573 1.4667
H 2.6715 -1.1087 2.0380
C -1.0046 -0.5654 -1.2368
O 0.8804 -0.2123 1.8559
Cl -1.5788 0.5488 3.5189
H -1.4818 -0.7401 -3.3381
F 0.1809 0.9987 -4.2632
H -0.5828 1.8312 1.8167
C 0.0523 0.6962 -2.9620
C 0.8578 1.3466 -2.0443
C 0.7194 1.0256 -0.7003
H 1.3368 -2.2329 1.6965
O -1.0193 -1.4430 1.3324
C -0.2073 0.0690 -0.2884
H -1.2869 -1.5096 2.2567
H -1.7171 -1.3099 -0.9168
H 1.3484 1.5070 0.0358
H -2.0949 1.0459 1.2845
H 1.5744 2.0795 -2.3830
C -0.3573 -0.2207 1.1939
C -0.8773 -0.2551 -2.5864
H 1.9875 -1.2075 0.4003
C -1.1621 0.9140 1.8229

Harmonic vibrations (cm^-1): 42, 66, 96, 98, 140, 186, 220, 236, 254, 328, 381, 396, 404, 425, 458, 502, 534, 569, 627, 642, 718, 740, 780, 836, 838, 861, 883, 969, 981, 990, 1035, 1062, 1105, 1119, 1175, 1182, 1190, 1216, 1238, 1256, 1266, 1303, 1319, 1328, 1406, 1441, 1468, 1477, 1499, 1523, 1551, 1644, 1659, 3035, 3107, 3110, 3155, 3180, 3194, 3211, 3218, 3227, 3762
Zero-point energy: 111.3 kcal/mol
Entropy at 298.15 K (vibrations below 60 cm^-1 counted as 60): 464.1 J/(mol K)
Rotational constants (GHz): 1.496, 0.358, 0.341

## CO[C@@](O)(CCl)c1ccc([N+](=O)[O-])cc1, C9H10ClNO4

25
C9H10ClNO4
C -1.9384 -1.7050 0.5763
C -1.5092 -0.2412 0.6642
H -1.2290 -2.3304 1.1085
H -2.9077 2.2636 -0.8966
H 1.7377 -0.2015 -2.6915
C 1.5066 -0.1623 -1.6390
C 2.2972 0.0017 0.6515
O -2.3783 0.4579 -0.1848
N 3.9188 -0.0035 -1.1953
Cl -3.5323 -1.9510 1.3339
H -2.4232 -0.0404 2.3309
H -2.0152 -2.0105 -0.4620
H -2.4062 2.2826 0.8095
C 2.5323 -0.0586 -0.7120
C -0.0668 -0.1456 0.1938
H 0.7687 0.0060 2.1582
C -2.2001 1.8687 -0.1753
O 4.0999 -0.0739 -2.4018
H 3.1281 0.0865 1.3336
H -1.1861 2.1417 -0.4735
O -1.5646 0.2239 1.9788
H -0.6211 -0.2670 -1.8740
O 4.8046 0.1098 -0.3615
C 0.9839 -0.0460 1.1023
C 0.2002 -0.2056 -1.1741

Harmonic vibrations (cm^-1): 34, 49, 61, 92, 98, 131, 154, 188, 225, 242, 284, 302, 345, 383, 420, 453, 481, 486, 516, 539, 611, 637, 682, 709, 756, 762, 794, 861, 866, 883, 886, 980, 995, 1007, 1036, 1062, 1109, 1124, 1133, 1179, 1189, 1195, 1216, 1238, 1259, 1305, 1321, 1345, 1386, 1404, 1438, 1469, 1478, 1500, 1522, 1532, 1587, 1650, 1656, 3034, 3106, 3113, 3160, 3178, 3200, 3223, 3236, 3237, 3757
Zero-point energy: 117.9 kcal/mol
Entropy at 298.15 K (vibrations below 60 cm^-1 counted as 60): 502.8 J/(mol K)
Rotational constants (GHz): 1.325, 0.238, 0.232

## CO[C@@](O)(CCl)c1ccco1, C7H9ClO3

20
C7H9ClO3
H 0.7223 -3.0074 -1.1900
C -0.4666 0.3915 0.1748
C -2.4125 0.9485 -0.6370
O 1.1485 -1.0730 -0.8406
H -3.0807 1.1593 -1.4506
O 1.4123 -0.2842 1.3319
H -0.6461 -2.0792 -0.5392
H -0.9965 0.4465 2.2732
C 1.7508 1.1666 -0.5750
H 0.6892 -2.5637 0.5321
H 1.5818 2.0653 0.0087
C 0.4308 -2.2440 -0.4763
C -2.5587 0.9314 0.7096
H 2.3735 -0.3514 1.2871
O -1.1384 0.6223 -0.9860
H -3.4604 1.1455 1.2543
H 1.4524 1.3112 -1.6074
C 0.9747 0.0038 0.0361
Cl 3.5036 0.8430 -0.5497
C -1.2800 0.5679 1.2440

Harmonic vibrations (cm^-1): 55, 78, 98, 103, 144, 209, 225, 277, 320, 379, 386, 439, 497, 599, 611, 680, 722, 755, 785, 840, 881, 889, 899, 918, 1002, 1027, 1061, 1100, 1116, 1174, 1187, 1208, 1223, 1240, 1258, 1275, 1305, 1400, 1421, 1472, 1476, 1501, 1519, 1547, 1643, 3033, 3108, 3111, 3157, 3185, 3263, 3282, 3294, 3766
Zero-point energy: 97.4 kcal/mol
Entropy at 298.15 K (vibrations below 60 cm^-1 counted as 60): 434.9 J/(mol K)
Rotational constants (GHz): 1.780, 0.619, 0.573